Isomers of C7H11NO4, calculated (gas phase, 298.15 K, ±2 kJ/mol)

| isomer | ΔH relative to the lowest isomer listed (kJ/mol) |
| --- | --- |
| C/N=C(/CCC(=O)O)OC(C)=O | 0.0 |
| COC(=O)C/C=N/COC(C)=O | 70.2 |
| COC(=O)C/N=C/COC(C)=O | 90.5 |
| COC(=O)C/C=N/CC(=O)OC | 95.0 |